Conformers, calculated (isolated molecules, atoms numbered as in the SMILES, hydrogens last, ±0.1 kcal/mol)

O=[N+]([O-])c1ccc(CSCc2ccccc2)cc1:

conformer,shape,energy above the lowest (kcal/mol)
1,O1-N2-C4-C5 179°; C6-C7-C8-S9 -127°; C7-C8-S9-C10 60°; C8-S9-C10-C11 57°; S9-C10-C11-C12 -125°,0.00
2,O1-N2-C4-C5 -177°; C6-C7-C8-S9 -121°; C7-C8-S9-C10 81°; C8-S9-C10-C11 -57°; S9-C10-C11-C12 -53°,0.41
3,O1-N2-C4-C5 -1°; C6-C7-C8-S9 -44°; C7-C8-S9-C10 -63°; C8-S9-C10-C11 77°; S9-C10-C11-C12 -116°,0.53
4,O1-N2-C4-C5 178°; C6-C7-C8-S9 -91°; C7-C8-S9-C10 178°; C8-S9-C10-C11 -61°; S9-C10-C11-C12 110°,1.83

Cc1nnncc1Cc1cncc(Br)c1:

conformer,shape,energy above the lowest (kcal/mol)
1,C6-C7-C8-C9 -111°; C7-C8-C9-C10 -130°,0.00
2,C6-C7-C8-C9 -111°; C7-C8-C9-C10 55°,0.50
3,C6-C7-C8-C9 3°; C7-C8-C9-C10 -91°,0.66
4,C6-C7-C8-C9 -64°; C7-C8-C9-C10 120°,1.35
5,C6-C7-C8-C9 -63°; C7-C8-C9-C10 -69°,1.73